# Enthalpies of isomers of C9H10BrNO2, calculated (gas phase, 298.15 K, ±2 kJ/mol)

isomer: ΔH relative to the lowest isomer listed (kJ/mol)
CC(C)c1cc(Br)cc([N+](=O)[O-])c1: 275
COCC(=O)Nc1cccc(Br)c1: 46
COC(=O)CNc1cccc(Br)c1: 31
CC(=O)Nc1cccc(OCBr)c1: 22
CC(=O)NCOc1cccc(Br)c1: 20
CC(=O)Oc1cccc(NCBr)c1: 8
COC(=O)c1cccc(NCBr)c1: 7
CC(=O)OCNc1cccc(Br)c1: 0